## Enthalpies of isomers, calculated (gas phase, 298.15 K, ±0.3 kcal/mol)

### C16H26N4O2

isomer: ΔH relative to the lowest isomer listed (kcal/mol)
CN(c1nc2c(o1)OCCCN2)[C@H]1CC[C@H]2NCCC[C@H]2C1: 8.0
CN(c1nc2c(o1)OCCCN2)[C@H]1CC[C@H]2NCCC[C@@H]2C1: 6.2
CN(c1nc2c(o1)OCCCN2)[C@H]1CC[C@@H]2NCCC[C@@H]2C1: 2.9
CN(c1nc2c(o1)OCCCN2)[C@H]1CC[C@@H]2NCCC[C@H]2C1: 0.0

### C6H8FN

N#C[C@H]1CC[C@@H](F)C1: 0.4
N#C[C@H]1CC[C@H](F)C1: 0.0

### C11H16N6O2S

CN(CC(=O)N[C@H]1N[C@@](C)(C#N)CCO1)c1nncs1: 0.9
CN(CC(=O)N[C@H]1N[C@](C)(C#N)CCO1)c1nncs1: 0.0